Molecules relaxed and distorted: calculated positions (Å); atoms in the order of the SMILES, hydrogens last

CS(=O)(=O)CO/C=C/C#N

0.294 eV higher:
atom x y z
C1 0.794 1.357 2.003
S2 1.635 0.197 0.843
O3 1.152 -1.090 1.084
O4 3.038 0.506 0.811
C5 1.002 0.705 -0.758
O6 -0.413 0.579 -0.884
C7 -0.859 -0.643 -1.039
C8 -2.215 -0.853 -1.112
C9 -2.730 -2.165 -1.307
N10 -3.188 -3.222 -1.521
H11 1.122 1.012 2.961
H12 1.150 2.319 1.733
H13 -0.252 1.232 1.809
H14 1.517 0.053 -1.477
H15 1.259 1.737 -0.961
H16 -0.152 -1.494 -1.112
H17 -2.913 -0.005 -0.980

Relaxed:
atom x y z
C1 0.820 1.322 1.939
S2 1.634 0.212 0.838
O3 1.159 -1.114 1.106
O4 3.035 0.503 0.816
C5 1.001 0.684 -0.775
O6 -0.395 0.569 -0.854
C7 -0.884 -0.682 -1.043
C8 -2.204 -0.876 -1.108
C9 -2.730 -2.180 -1.328
N10 -3.180 -3.232 -1.510
H11 1.114 1.013 2.938
H12 1.155 2.335 1.737
H13 -0.253 1.218 1.809
H14 1.525 0.039 -1.484
H15 1.260 1.725 -0.953
H16 -0.163 -1.485 -1.126
H17 -2.895 -0.053 -1.001

O=CCC(=O)c1ccncc1

Relaxed:
atom x y z
O1 -0.904 -2.734 -1.458
C2 -0.511 -1.775 -2.072
C3 -1.062 -0.378 -1.888
C4 0.016 0.523 -1.308
O5 0.710 1.198 -2.037
C6 0.224 0.521 0.172
C7 -0.385 -0.401 1.017
C8 -0.107 -0.335 2.379
N9 0.701 0.572 2.928
C10 1.280 1.453 2.103
C11 1.082 1.466 0.731
H12 0.302 -1.866 -2.813
H13 -1.311 0.030 -2.866
H14 -1.943 -0.426 -1.255
H15 -1.043 -1.172 0.641
H16 -0.559 -1.044 3.060
H17 1.932 2.180 2.568
H18 1.575 2.188 0.098

2.990 eV higher:
atom x y z
O1 -0.904 -2.734 -1.458
C2 -0.511 -1.775 -2.072
C3 -1.062 -0.378 -1.888
C4 0.016 0.523 -1.308
O5 0.710 1.198 -2.037
C6 0.224 0.521 0.172
C7 -0.188 -0.170 1.130
C8 -0.107 -0.335 2.379
N9 0.701 0.572 2.928
C10 1.280 1.453 2.103
C11 1.082 1.466 0.731
H12 0.302 -1.866 -2.813
H13 -1.311 0.030 -2.866
H14 -1.943 -0.426 -1.255
H15 -1.043 -1.172 0.641
H16 -0.559 -1.044 3.060
H17 1.932 2.180 2.568
H18 1.575 2.188 0.098

C=C[C@H](O/C=C\O)OC(F)(F)F

Relaxed:
atom x y z
C1 -1.630 -1.463 1.747
C2 -1.593 -0.494 0.838
C3 -0.377 -0.209 0.031
O4 -0.064 1.135 0.167
C5 1.156 1.504 -0.382
C6 1.894 2.394 0.278
O7 1.554 2.929 1.475
O8 -0.666 -0.434 -1.371
C9 -0.132 -1.537 -1.912
F10 -0.531 -1.621 -3.166
F11 -0.495 -2.654 -1.274
F12 1.209 -1.514 -1.899
H13 -2.522 -1.661 2.321
H14 -0.767 -2.087 1.935
H15 -2.448 0.136 0.630
H16 0.466 -0.842 0.318
H17 1.418 1.102 -1.347
H18 2.823 2.765 -0.120
H19 0.706 2.550 1.732

5.318 eV higher:
atom x y z
C1 -1.635 -1.513 1.733
C2 -1.690 -0.597 0.902
C3 -0.471 -0.306 0.115
O4 -0.176 1.150 0.178
C5 1.213 1.450 -0.526
C6 1.801 2.285 0.223
O7 1.640 2.963 1.515
O8 -0.741 -0.540 -1.569
C9 -0.049 -1.527 -1.833
F10 -0.592 -1.789 -3.111
F11 -0.534 -2.583 -1.250
F12 1.272 -1.575 -2.076
H13 -2.522 -1.734 2.328
H14 -0.804 -2.114 1.944
H15 -2.465 0.224 0.714
H16 0.593 -0.743 0.317
H17 1.427 1.041 -1.287
H18 2.773 2.800 -0.112
H19 0.650 2.651 1.774